# Computed vibrations (gas phase, harmonic)

## CCOc1nc(C#CN)cnc1[C@](C)(CCl)C/C=C/OC, C15H20ClN3O2

Frequencies (harmonic, cm-1): 15, 21, 39, 52, 58, 63, 76, 84, 108, 110, 128, 146, 181, 187, 219, 220, 230, 251, 258, 270, 272, 283, 307, 329, 337, 375, 396, 407, 432, 438, 457, 486, 508, 555, 570, 605, 612, 650, 665, 678, 734, 762, 810, 813, 822, 857, 893, 897, 903, 946, 963, 967, 972, 1003, 1065, 1080, 1092, 1115, 1124, 1140, 1175, 1184, 1195, 1203, 1207, 1215, 1230, 1254, 1264, 1278, 1291, 1311, 1334, 1342, 1359, 1366, 1379, 1384, 1406, 1413, 1444, 1476, 1481, 1485, 1492, 1494, 1502, 1503, 1506, 1514, 1516, 1517, 1579, 1607, 1648, 1706, 2320, 3019, 3040, 3049, 3060, 3078, 3085, 3115, 3117, 3122, 3124, 3132, 3144, 3150, 3158, 3177, 3184, 3188, 3197, 3559, 3656
Zero-point energy: 879 kJ/mol
Entropy at 298.15 K (vibrations below 60 cm^-1 counted as 60): 669.7 J/(mol K)
Rotational constants (GHz): 0.335, 0.168, 0.159

## CCOc1nc(C#CN)cnc1[C@](C)(CCl)C/C=C\OC, C15H20ClN3O2

Frequencies (harmonic, cm-1): 24, 42, 52, 54, 65, 70, 76, 91, 100, 108, 122, 126, 150, 171, 181, 197, 220, 230, 254, 258, 276, 280, 301, 334, 348, 376, 390, 415, 428, 455, 461, 504, 522, 566, 581, 616, 620, 651, 674, 680, 730, 755, 778, 810, 818, 866, 890, 898, 899, 938, 942, 959, 966, 997, 1065, 1074, 1085, 1110, 1124, 1139, 1153, 1183, 1188, 1192, 1204, 1209, 1217, 1240, 1262, 1276, 1288, 1300, 1333, 1342, 1350, 1364, 1380, 1407, 1413, 1423, 1447, 1477, 1481, 1484, 1489, 1498, 1499, 1501, 1506, 1510, 1514, 1515, 1582, 1606, 1648, 1718, 2320, 3017, 3042, 3050, 3068, 3079, 3086, 3112, 3117, 3124, 3125, 3132, 3149, 3154, 3156, 3159, 3184, 3192, 3196, 3558, 3654
Zero-point energy: 878 kJ/mol
Entropy at 298.15 K (vibrations below 60 cm^-1 counted as 60): 673.4 J/(mol K)
Rotational constants (GHz): 0.436, 0.180, 0.168

## CC(C)(C)[C@H]1Cc2c(cccc2[C@H](O)[C@H]2CCCO2)C[C@H]1Cl, C19H27ClO2

Frequencies (harmonic, cm-1): 27, 32, 38, 44, 52, 74, 95, 126, 154, 184, 198, 211, 229, 236, 257, 269, 282, 289, 294, 309, 315, 331, 342, 369, 388, 428, 473, 476, 482, 509, 519, 537, 575, 590, 610, 625, 663, 703, 705, 747, 759, 797, 804, 842, 848, 868, 890, 898, 912, 936, 945, 947, 954, 958, 962, 974, 993, 998, 1014, 1018, 1040, 1054, 1062, 1065, 1102, 1106, 1139, 1151, 1160, 1185, 1198, 1200, 1211, 1213, 1221, 1230, 1240, 1246, 1262, 1270, 1272, 1287, 1293, 1307, 1313, 1331, 1335, 1340, 1350, 1367, 1378, 1385, 1391, 1401, 1402, 1405, 1411, 1432, 1444, 1474, 1475, 1488, 1491, 1495, 1497, 1500, 1506, 1507, 1514, 1519, 1529, 1539, 1636, 1645, 2976, 3014, 3016, 3020, 3027, 3028, 3032, 3036, 3053, 3059, 3066, 3087, 3094, 3094, 3095, 3101, 3103, 3106, 3112, 3121, 3134, 3134, 3137, 3167, 3192, 3219, 3788
Zero-point energy: 1125 kJ/mol
Entropy at 298.15 K (vibrations below 60 cm^-1 counted as 60): 631.1 J/(mol K)
Rotational constants (GHz): 0.358, 0.181, 0.152

## CC(C)(C)[C@H]1Cc2c(cccc2[C@H](O)[C@@H]2CCCO2)C[C@@H]1Cl, C19H27ClO2

Frequencies (harmonic, cm-1): 25, 28, 37, 51, 64, 91, 95, 122, 160, 187, 194, 215, 220, 226, 250, 262, 266, 267, 286, 308, 317, 336, 364, 382, 401, 413, 437, 458, 473, 492, 497, 536, 542, 566, 591, 606, 631, 683, 726, 751, 764, 800, 803, 849, 870, 875, 894, 913, 922, 938, 947, 950, 953, 957, 965, 972, 993, 996, 1029, 1033, 1041, 1080, 1089, 1092, 1101, 1113, 1129, 1135, 1152, 1182, 1185, 1200, 1210, 1214, 1216, 1229, 1245, 1252, 1257, 1267, 1272, 1283, 1300, 1306, 1317, 1327, 1331, 1347, 1350, 1363, 1368, 1369, 1393, 1395, 1403, 1404, 1410, 1432, 1432, 1476, 1486, 1488, 1491, 1495, 1501, 1504, 1506, 1508, 1512, 1521, 1531, 1539, 1639, 1645, 3004, 3007, 3025, 3026, 3030, 3031, 3032, 3033, 3034, 3050, 3062, 3074, 3092, 3093, 3094, 3098, 3102, 3106, 3113, 3121, 3121, 3128, 3170, 3170, 3192, 3208, 3792
Zero-point energy: 1125 kJ/mol
Entropy at 298.15 K (vibrations below 60 cm^-1 counted as 60): 632.6 J/(mol K)
Rotational constants (GHz): 0.368, 0.169, 0.135